Computed bonds broken and formed (isolated molecules, 298.15 K, bond dissociation enthalpies in kJ/mol, ±2 kJ/mol)

CC(C)CSCC#N + methane (C) -> CCC(C)C + N#CCS: ΔH 19 kJ/mol
  broken: C-S in CC(C)CSCC#N 322, C-H in methane (C) 438
  formed: C-C in CCC(C)C 373, S-H in N#CCS 368

N#Cc1csc(O)n1 + hydrogen bromide (Br) -> Oc1nc(Br)cs1 + hydrogen cyanide (C#N): ΔH 51 kJ/mol
  broken: C-C in N#Cc1csc(O)n1 558, Br-H in hydrogen bromide (Br) 365
  formed: C-Br in Oc1nc(Br)cs1 344, C-H in hydrogen cyanide (C#N) 528

OCc1cc(O)no1 + hydrogen sulfide (S) -> Oc1cc(S)on1 + methanol (CO): ΔH 32 kJ/mol
  broken: C-C in OCc1cc(O)no1 443, S-H in hydrogen sulfide (S) 380
  formed: C-S in Oc1cc(S)on1 389, C-H in methanol (CO) 402

CCCOCC=O + hydrogen fluoride (F) -> O=CCOCCCF + hydrogen ([H][H]): ΔH 86 kJ/mol
  broken: C-H in CCCOCC=O 426, F-H in hydrogen fluoride (F) 570
  formed: C-F in O=CCOCCCF 475, H-H in hydrogen ([H][H]) 435

CCc1c[nH]c(C)n1 + hydrogen sulfide (S) -> CCc1c[nH]c(S)n1 + methane (C): ΔH 18 kJ/mol
  broken: C-C in CCc1c[nH]c(C)n1 458, S-H in hydrogen sulfide (S) 380
  formed: C-S in CCc1c[nH]c(S)n1 382, C-H in methane (C) 438